Computed deprotonation enthalpies of CC(=O)NC1CCC2CCCCNC21 (isolated molecules, 298.15 K, ±2 kJ/mol)

ion formed,atom,deprotonation enthalpy (kJ/mol)
CC(=O)[N-]C1CCC2CCCCNC21,N,1489
CC(=O)NC1CCC2CCCC[N-]C21,N,1557
[CH2-]C(=O)NC1CCC2CCCCNC21,C,1579